Bond dissociation enthalpy by substituent (calculated, gas phase, 298.15 K, ±0.5 kcal/mol)

substituent: molecule; product; bond dissociation enthalpy (kcal/mol)
fluoro: CC(=O)OCCCCCF; [CH2]CCOC(C)=O + [CH2]CF; 90.2
benzyl: CC(=O)OCCCCCCc1ccccc1; [CH2]CCOC(C)=O + [CH2]CCc1ccccc1; 89.2
methyl: CCCCCCOC(C)=O; [CH2]CC + [CH2]CCOC(C)=O; 89.2
ethynyl: C#CCCCCCOC(C)=O; C#CC[CH2] + [CH2]CCOC(C)=O; 90.4
carbamoyl: CC(=O)OCCCCCC(N)=O; [CH2]CCOC(C)=O + [CH2]CC(N)=O; 90.9